**Geometry and vibrations (calculated, gas phase, Å, at the energy minimum)**

**C[S@](=O)C[C@@H](CO)C1CCC1, C8H16O2S**

Frequencies (harmonic, cm-1): 60, 72, 115, 122, 140, 175, 210, 240, 246, 290, 331, 346, 375, 392, 454, 499, 649, 686, 722, 779, 790, 817, 836, 892, 911, 941, 957, 962, 975, 995, 1031, 1043, 1087, 1106, 1124, 1140, 1156, 1193, 1208, 1226, 1259, 1265, 1270, 1283, 1291, 1295, 1310, 1337, 1374, 1394, 1410, 1444, 1458, 1482, 1482, 1490, 1492, 1506, 1517, 2994, 3024, 3026, 3037, 3044, 3044, 3056, 3071, 3080, 3083, 3110, 3119, 3134, 3150, 3163, 3560
Zero-point energy: 147.7 kcal/mol
Entropy at 298.15 K (vibrations below 60 cm^-1 counted as 60): 455.8 J/(mol K)
Rotational constants (GHz): 1.754, 0.536, 0.467

27
C[S@](=O)C[C@@H](CO)C1CCC1 C8H16O2S
C 1.020 1.670 2.539
S 2.335 1.308 1.375
O 2.513 2.534 0.538
C 1.489 0.056 0.382
C 0.081 0.304 -0.155
C -0.036 1.505 -1.091
O -0.002 2.751 -0.435
C -0.366 -0.959 -0.877
C -1.852 -1.093 -1.285
C -1.770 -2.590 -0.917
C -0.522 -2.267 -0.067
H 1.436 2.357 3.271
H 0.712 0.747 3.028
H 0.195 2.135 2.005
H 1.506 -0.838 1.013
H 2.186 -0.115 -0.443
H -0.606 0.466 0.682
H -1.002 1.449 -1.595
H 0.741 1.440 -1.861
H 0.920 2.910 -0.168
H 0.274 -1.135 -1.746
H -2.130 -0.831 -2.303
H -2.490 -0.547 -0.589
H -2.623 -3.038 -0.414
H -1.509 -3.196 -1.783
H -0.798 -2.044 0.966
H 0.300 -2.980 -0.071

**C[S@](=O)C[C@H](CO)CCO, C6H14O3S**

Frequencies (harmonic, cm-1): 26, 72, 130, 155, 171, 175, 213, 224, 251, 267, 284, 323, 354, 393, 465, 509, 545, 676, 682, 709, 835, 848, 889, 948, 960, 977, 998, 1036, 1072, 1092, 1105, 1132, 1142, 1186, 1237, 1251, 1267, 1300, 1319, 1329, 1340, 1389, 1400, 1412, 1435, 1457, 1460, 1465, 1474, 1491, 1525, 1526, 3001, 3003, 3023, 3028, 3045, 3052, 3057, 3064, 3084, 3133, 3152, 3161, 3625, 3859
Zero-point energy: 129.0 kcal/mol
Entropy at 298.15 K (vibrations below 60 cm^-1 counted as 60): 449.4 J/(mol K)
Rotational constants (GHz): 1.125, 1.070, 0.643

24
C[S@](=O)C[C@H](CO)CCO C6H14O3S
C -1.763 -1.141 2.362
S -1.422 -0.931 0.616
O -0.718 -2.179 0.184
C -0.179 0.362 0.832
C 0.372 0.909 -0.487
C -0.708 1.640 -1.266
O -1.293 2.622 -0.420
C 1.037 -0.126 -1.399
C 2.264 -0.819 -0.823
O 2.009 -1.599 0.327
H -2.459 -1.971 2.449
H -2.211 -0.231 2.756
H -0.830 -1.376 2.872
H -0.687 1.162 1.372
H 0.613 -0.068 1.441
H 1.127 1.650 -0.205
H -1.466 0.927 -1.609
H -0.258 2.107 -2.147
H -1.959 3.096 -0.920
H 0.309 -0.882 -1.700
H 1.354 0.387 -2.311
H 3.007 -0.073 -0.533
H 2.712 -1.435 -1.610
H 1.148 -2.033 0.219

**C[S@](=O)C[C@@H](CO)CCO, C6H14O3S**

Frequencies (harmonic, cm-1): 45, 57, 113, 138, 157, 200, 207, 216, 262, 293, 305, 316, 371, 388, 428, 469, 531, 708, 723, 742, 852, 858, 895, 932, 954, 981, 997, 1036, 1075, 1091, 1107, 1124, 1150, 1172, 1221, 1239, 1286, 1291, 1319, 1338, 1383, 1396, 1404, 1415, 1419, 1440, 1457, 1466, 1474, 1483, 1508, 1516, 2989, 3013, 3016, 3027, 3044, 3052, 3065, 3080, 3089, 3123, 3151, 3160, 3603, 3838
Zero-point energy: 128.9 kcal/mol
Entropy at 298.15 K (vibrations below 60 cm^-1 counted as 60): 452.5 J/(mol K)
Rotational constants (GHz): 1.148, 0.995, 0.607

24
C[S@](=O)C[C@@H](CO)CCO C6H14O3S
C 1.680 -2.196 1.674
S 1.331 -0.455 1.444
O 0.229 -0.120 2.398
C 0.585 -0.601 -0.188
C 0.008 0.751 -0.640
C 0.698 1.202 -1.922
O 2.112 1.228 -1.808
C -1.506 0.713 -0.846
C -2.330 0.631 0.433
O -2.173 -0.588 1.129
H 2.406 -2.517 0.930
H 2.093 -2.309 2.673
H 0.749 -2.754 1.585
H -0.186 -1.367 -0.125
H 1.392 -0.923 -0.848
H 0.220 1.505 0.129
H 0.313 2.180 -2.224
H 0.481 0.497 -2.726
H 2.350 1.920 -1.188
H -1.808 1.624 -1.374
H -1.764 -0.130 -1.492
H -3.386 0.717 0.174
H -2.080 1.476 1.081
H -1.416 -0.485 1.728

**C[S@](=O)C[C@@H](CO)Oc1ccccc1, C10H14O3S**

Frequencies (harmonic, cm-1): 34, 54, 63, 102, 130, 182, 224, 229, 244, 249, 302, 316, 339, 342, 404, 421, 474, 516, 566, 590, 627, 688, 705, 731, 764, 771, 837, 840, 853, 903, 912, 958, 976, 980, 998, 1014, 1045, 1053, 1071, 1096, 1105, 1108, 1147, 1171, 1179, 1199, 1265, 1274, 1288, 1328, 1337, 1340, 1361, 1411, 1416, 1451, 1459, 1479, 1490, 1491, 1514, 1532, 1636, 1651, 3027, 3045, 3050, 3056, 3108, 3110, 3153, 3162, 3185, 3191, 3205, 3211, 3216, 3568
Zero-point energy: 143.7 kcal/mol
Entropy at 298.15 K (vibrations below 60 cm^-1 counted as 60): 489.0 J/(mol K)
Rotational constants (GHz): 1.536, 0.282, 0.269

28
C[S@](=O)C[C@@H](CO)Oc1ccccc1 C10H14O3S
C 0.631 -1.670 3.170
S 1.445 -0.082 3.361
O 0.453 0.824 4.013
C 1.584 0.376 1.620
C 0.346 0.331 0.734
C -0.782 1.263 1.172
O -1.556 0.700 2.203
O 0.843 0.721 -0.544
C 0.162 0.309 -1.657
C -1.038 -0.396 -1.639
C -1.623 -0.775 -2.847
C -1.031 -0.456 -4.059
C 0.166 0.258 -4.064
C 0.760 0.640 -2.873
H -0.369 -1.514 2.773
H 1.228 -2.306 2.517
H 0.578 -2.106 4.164
H 2.356 -0.280 1.212
H 1.985 1.390 1.642
H -0.038 -0.690 0.683
H -0.360 2.230 1.461
H -1.439 1.429 0.319
H -1.048 0.816 3.026
H -1.534 -0.645 -0.713
H -2.556 -1.321 -2.827
H -1.493 -0.754 -4.989
H 0.641 0.515 -5.000
H 1.690 1.190 -2.859

**C[S@](=O)C[C@@H](CO)[N+](=O)[O-], C4H9NO4S**

Frequencies (harmonic, cm-1): 43, 62, 101, 177, 189, 204, 220, 269, 280, 339, 374, 377, 427, 609, 644, 684, 694, 708, 732, 854, 906, 953, 959, 981, 1039, 1078, 1118, 1143, 1187, 1243, 1301, 1317, 1340, 1365, 1390, 1413, 1434, 1457, 1468, 1474, 1520, 1605, 3024, 3046, 3066, 3106, 3134, 3141, 3154, 3163, 3640
Zero-point energy: 91.7 kcal/mol
Entropy at 298.15 K (vibrations below 60 cm^-1 counted as 60): 430.7 J/(mol K)
Rotational constants (GHz): 1.679, 0.900, 0.657

19
C[S@](=O)C[C@@H](CO)[N+](=O)[O-] C4H9NO4S
C -1.323 1.369 2.109
S -0.529 -0.059 1.375
O 0.815 -0.164 2.021
C -0.226 0.725 -0.235
C 0.287 -0.238 -1.287
C 1.373 -1.209 -0.792
O 2.426 -0.496 -0.208
N -0.834 -1.062 -1.859
O -1.928 -1.026 -1.313
O -0.556 -1.740 -2.833
H -1.473 1.131 3.159
H -2.281 1.534 1.621
H -0.668 2.233 2.009
H -1.145 1.205 -0.565
H 0.541 1.476 -0.039
H 0.678 0.323 -2.134
H 0.927 -1.922 -0.092
H 1.754 -1.762 -1.645
H 2.162 -0.319 0.708

**CS[C@H](C)CO, C4H10OS**

Frequencies (harmonic, cm-1): 52, 137, 183, 221, 233, 246, 320, 437, 450, 504, 625, 740, 906, 935, 970, 975, 1058, 1095, 1122, 1162, 1214, 1305, 1313, 1357, 1375, 1411, 1439, 1476, 1491, 1502, 1510, 1521, 2996, 3039, 3053, 3060, 3084, 3110, 3132, 3142, 3150, 3749
Zero-point energy: 86.9 kcal/mol
Entropy at 298.15 K (vibrations below 60 cm^-1 counted as 60): 367.7 J/(mol K)
Rotational constants (GHz): 3.282, 2.299, 1.744

16
CS[C@H](C)CO C4H10OS
C 0.094 0.055 2.065
S -0.566 -1.213 0.967
C -0.069 -0.591 -0.668
C 1.432 -0.400 -0.810
C -0.831 0.676 -1.032
O -2.229 0.511 -0.975
H -0.318 1.037 1.843
H 1.180 0.089 2.027
H -0.212 -0.231 3.068
H -0.406 -1.390 -1.331
H 1.787 0.418 -0.183
H 1.679 -0.154 -1.844
H 1.967 -1.304 -0.532
H -0.503 1.499 -0.387
H -0.590 0.951 -2.059
H -2.415 0.047 -0.151